**Vibrations (calculated, isolated molecules, harmonic)**

C=CCNC(=O)c1cccc(C#N)c1, C11H10N2O:

Vibrational wavenumbers, cm⁻¹: 20, 44, 54, 91, 110, 136, 170, 202, 276, 329, 359, 385, 401, 441, 461, 497, 503, 563, 582, 663, 688, 697, 761, 777, 832, 880, 922, 934, 947, 959, 997, 1014, 1016, 1026, 1054, 1110, 1152, 1174, 1186, 1224, 1285, 1308, 1313, 1324, 1345, 1381, 1453, 1461, 1479, 1514, 1555, 1630, 1650, 1694, 1737, 2282, 3068, 3126, 3143, 3168, 3199, 3200, 3212, 3220, 3238, 3641
Zero-point energy: 5.100 eV
Entropy at 298.15 K (vibrations below 60 cm^-1 counted as 60): 479.2 J/(mol K)
Rotational constants (GHz): 1.263, 0.340, 0.286

COC/C=C\[C@@H](C=O)c1ccncc1, C11H13NO2:

Vibrational wavenumbers, cm⁻¹: 17, 47, 60, 70, 101, 126, 156, 164, 198, 229, 278, 340, 356, 385, 406, 439, 550, 596, 643, 678, 725, 739, 763, 823, 836, 889, 912, 934, 964, 982, 994, 1004, 1004, 1010, 1064, 1094, 1106, 1128, 1150, 1184, 1205, 1223, 1238, 1246, 1258, 1283, 1309, 1323, 1373, 1396, 1411, 1435, 1448, 1478, 1495, 1505, 1516, 1529, 1610, 1642, 1704, 1777, 2936, 3003, 3016, 3068, 3070, 3080, 3142, 3163, 3173, 3174, 3186, 3191, 3200
Zero-point energy: 6.010 eV
Entropy at 298.15 K (vibrations below 60 cm^-1 counted as 60): 492.9 J/(mol K)
Rotational constants (GHz): 0.828, 0.610, 0.405

O=C[C@@H](/C=C\B(O)O)CCO, C6H11BO4:

Vibrational wavenumbers, cm⁻¹: 31, 79, 89, 95, 135, 157, 180, 226, 241, 277, 332, 363, 383, 460, 494, 530, 589, 648, 664, 734, 762, 796, 840, 892, 978, 1007, 1026, 1037, 1054, 1070, 1097, 1113, 1121, 1202, 1240, 1262, 1288, 1302, 1315, 1342, 1372, 1416, 1430, 1451, 1456, 1489, 1528, 1678, 1777, 2902, 3034, 3042, 3082, 3095, 3103, 3114, 3147, 3740, 3856, 3867
Zero-point energy: 4.837 eV
Entropy at 298.15 K (vibrations below 60 cm^-1 counted as 60): 456.7 J/(mol K)
Rotational constants (GHz): 1.457, 0.699, 0.553

CCN(C(=O)N[C@@H]1C[C@H](F)NCN1)c1cnc(C(=O)O)nn1, C11H16FN7O3:

Vibrational wavenumbers, cm⁻¹: 17, 21, 36, 52, 63, 84, 86, 128, 133, 146, 174, 188, 201, 226, 262, 295, 320, 328, 339, 385, 398, 406, 424, 432, 468, 506, 529, 540, 545, 569, 606, 615, 644, 650, 683, 690, 746, 751, 756, 783, 791, 817, 840, 845, 882, 906, 944, 952, 961, 966, 1024, 1032, 1061, 1088, 1104, 1114, 1128, 1148, 1160, 1178, 1183, 1198, 1224, 1230, 1260, 1280, 1283, 1298, 1309, 1354, 1366, 1372, 1385, 1393, 1412, 1420, 1422, 1427, 1460, 1473, 1480, 1495, 1500, 1510, 1519, 1525, 1536, 1546, 1556, 1594, 1726, 1820, 2933, 3048, 3073, 3082, 3111, 3115, 3119, 3123, 3139, 3139, 3148, 3249, 3541, 3578, 3642, 3775
Zero-point energy: 8.216 eV
Entropy at 298.15 K (vibrations below 60 cm^-1 counted as 60): 610.6 J/(mol K)
Rotational constants (GHz): 0.802, 0.118, 0.111

CC(C)CCCCCC=O, C9H18O:

Vibrational wavenumbers, cm⁻¹: 40, 50, 68, 112, 145, 190, 206, 230, 254, 259, 303, 319, 372, 411, 435, 532, 665, 702, 736, 803, 840, 870, 903, 914, 934, 972, 974, 993, 1034, 1067, 1086, 1113, 1155, 1161, 1202, 1215, 1226, 1266, 1304, 1327, 1338, 1356, 1380, 1387, 1395, 1401, 1408, 1414, 1422, 1424, 1454, 1484, 1490, 1491, 1502, 1503, 1506, 1511, 1519, 1779, 2919, 3009, 3017, 3021, 3022, 3023, 3030, 3035, 3040, 3051, 3054, 3068, 3079, 3093, 3097, 3099, 3107, 3110
Zero-point energy: 6.970 eV
Entropy at 298.15 K (vibrations below 60 cm^-1 counted as 60): 456.0 J/(mol K)
Rotational constants (GHz): 1.784, 0.732, 0.618

CCOC(F)(F)[C@@H]1CCO[C@@H]1C, C8H14F2O2:

Vibrational wavenumbers, cm⁻¹: 27, 33, 66, 95, 113, 158, 217, 255, 271, 279, 303, 321, 358, 408, 420, 532, 588, 614, 712, 762, 811, 824, 856, 882, 890, 931, 986, 1013, 1034, 1048, 1069, 1092, 1128, 1144, 1167, 1182, 1191, 1207, 1224, 1256, 1293, 1312, 1315, 1333, 1345, 1395, 1397, 1406, 1417, 1428, 1450, 1495, 1498, 1500, 1510, 1511, 1537, 1539, 3022, 3051, 3053, 3062, 3065, 3074, 3079, 3096, 3112, 3134, 3135, 3136, 3140, 3143
Zero-point energy: 5.979 eV
Entropy at 298.15 K (vibrations below 60 cm^-1 counted as 60): 466.1 J/(mol K)
Rotational constants (GHz): 1.672, 0.605, 0.526